Bond dissociation enthalpies, calculated (isolated molecules, 298.15 K, from a machine-learned potential, ±2 kJ/mol)

CCCC(N)=O:

{"bond": "C-C", "radicals_formed": "methyl radical, [CH3] + [CH2]CC(N)=O", "bond_dissociation_enthalpy_kj_per_mol": 376}
{"bond": "C-C", "radicals_formed": "ethyl radical, [CH2]C + [CH2]C(N)=O", "bond_dissociation_enthalpy_kj_per_mol": 359}
{"bond": "C-C", "radicals_formed": "[CH2]CC + N[C]=O", "bond_dissociation_enthalpy_kj_per_mol": 365}
{"bond": "C-N", "radicals_formed": "CCC[C]=O + amino radical, [NH2]", "bond_dissociation_enthalpy_kj_per_mol": 412}
{"bond": "C-H", "radicals_formed": "[CH2]CCC(N)=O + hydrogen atom, [H]", "bond_dissociation_enthalpy_kj_per_mol": 425}
{"bond": "C-H", "radicals_formed": "C[CH]CC(N)=O + hydrogen atom, [H]", "bond_dissociation_enthalpy_kj_per_mol": 413}
{"bond": "C-H", "radicals_formed": "CC[CH]C(N)=O + hydrogen atom, [H]", "bond_dissociation_enthalpy_kj_per_mol": 395}
{"bond": "N-H", "radicals_formed": "CCCC([NH])=O + hydrogen atom, [H]", "bond_dissociation_enthalpy_kj_per_mol": 468}

CN(C)c1ccc2ccc(C=O)cc2n1:

{"bond": "C-N", "radicals_formed": "methyl radical, [CH3] + C[N]c1ccc2ccc(C=O)cc2n1", "bond_dissociation_enthalpy_kj_per_mol": 315}
{"bond": "C-N", "radicals_formed": "C[N]C + O=Cc1ccc2cc[c]nc2c1", "bond_dissociation_enthalpy_kj_per_mol": 405}
{"bond": "C-C", "radicals_formed": "CN(C)c1ccc2cc[c]cc2n1 + formyl radical, [CH]=O", "bond_dissociation_enthalpy_kj_per_mol": 417}
{"bond": "C-H", "radicals_formed": "[CH2]N(C)c1ccc2ccc(C=O)cc2n1 + hydrogen atom, [H]", "bond_dissociation_enthalpy_kj_per_mol": 379}
{"bond": "C-H", "radicals_formed": "CN(C)c1[c]cc2ccc(C=O)cc2n1 + hydrogen atom, [H]", "bond_dissociation_enthalpy_kj_per_mol": 463}
{"bond": "C-H", "radicals_formed": "CN(C)c1c[c]c2ccc(C=O)cc2n1 + hydrogen atom, [H]", "bond_dissociation_enthalpy_kj_per_mol": 471}
{"bond": "C-H", "radicals_formed": "CN(C)c1ccc2[c]cc(C=O)cc2n1 + hydrogen atom, [H]", "bond_dissociation_enthalpy_kj_per_mol": 471}
{"bond": "C-H", "radicals_formed": "CN(C)c1ccc2c[c]c(C=O)cc2n1 + hydrogen atom, [H]", "bond_dissociation_enthalpy_kj_per_mol": 481}
{"bond": "C-H", "radicals_formed": "CN(C)c1ccc2ccc([C]=O)cc2n1 + hydrogen atom, [H]", "bond_dissociation_enthalpy_kj_per_mol": 381}
{"bond": "C-H", "radicals_formed": "CN(C)c1ccc2ccc(C=O)[c]c2n1 + hydrogen atom, [H]", "bond_dissociation_enthalpy_kj_per_mol": 482}